# Isomers, calculated (gas phase, 298.15 K)

## C11H15F3N4OS (±0.3 kcal/mol)

isomer,ΔH relative to the lowest isomer listed (kcal/mol)
CC[C@@]1(Nc2[nH]cnc2NC(F)(F)F)CS[C@H]1C(C)=O,0.7
CC[C@@]1(Nc2[nH]cnc2NC(F)(F)F)CS[C@@H]1C(C)=O,0.0

## C5H6O3 (±0.4 kcal/mol)

isomer,ΔH relative to the lowest isomer listed (kcal/mol)
CC(=O)O[C@@H]1CC1=O,36.6
COC(=O)[C@@H]1CC1=O,33.1
O=C(O)C[C@@H]1CC1=O,23.8
O=C(O)[C@@H]1C=COC1,6.0
O=C(O)[C@@H]1CCC1=O,3.5
O=C[C@@H]1CCC(=O)O1,0.0

## C6H9NO (±0.18 kcal/mol)

isomer,ΔH relative to the lowest isomer listed (kcal/mol)
O=C[C@@H]1C[N@]1C1CC1,2.6
O=C[C@@H]1C[N@@]1C1CC1,0.0

## C9H19NO (±0.5 kcal/mol)

isomer,ΔH relative to the lowest isomer listed (kcal/mol)
CON1CC[C@@H](C(C)(C)C)C1,60.2
CN(C)C[C@@H](CO)C1CCC1,49.0
CO[C@@H]1CCC[C@@H](N(C)C)C1,36.9
CCOC[C@@H]1CCCN1CC,36.7
CN(C)C1(CCO)CCCC1,32.3
CCOCC[C@@H]1CCCNC1,30.6
CC(C)(C)[C@@H]1C[C@@H](CN)CO1,22.6
CC(C)C1CCN(CO)CC1,21.5
NCC1(CO)CCCCCC1,20.4
CC(=O)C[C@@H](N)CC(C)(C)C,13.9
CC(=O)NCC(C)(C)C(C)C,1.4
CC(C)CCCCCC(N)=O,0.0